Computed forces (±0.9 kJ/mol/Å), one bond to hydrogen stretched or pressed. Atoms in the order of the SMILES, hydrogens last

molecule,bond,relaxed length (Å),length (Å),"force on H, away from its neighbour (kJ/mol/Å)",energy above the relaxed shape (kJ/mol)
C=CC[C@H]1CC[C@H](CC(=O)O)C1=O,C6–H22,1.090,1.199,-254.1,15.3
NC(=S)NO,N1–H6,1.004,0.925,460.4,16.8
C=CCC(=O)CCC(=O)c1ccccc1,C15–H29,1.080,1.405,-465.1,101.3
CO[C@H]1COC(=O)[C@H]1c1ccccc1,C3–H18,1.092,0.962,602.6,34.6